Calculated bonds broken and formed (isolated molecules, 298.15 K, bond dissociation enthalpies in kJ/mol, ±2 kJ/mol)

COCCC(CC#N)OC(C)=O + BrBr (bromine) -> COCCC(Br)CC#N + CC(=O)OBr; broken C-O in COCCC(CC#N)OC(C)=O 378, Br-Br in BrBr (bromine) 192; formed C-Br in COCCC(Br)CC#N 293, O-Br in CC(=O)OBr 178; ΔH 570 - 471 = 99 kJ/mol

COCCC(OC(C)=O)c1cccs1 + BrBr (bromine) -> COCCC(Br)OC(C)=O + Brc1cccs1 (2-bromothiophene); broken C-C in COCCC(OC(C)=O)c1cccs1 448, Br-Br in BrBr (bromine) 192; formed C-Br in COCCC(Br)OC(C)=O 292, C-Br in Brc1cccs1 (2-bromothiophene) 350; ΔH 640 - 642 = -2 kJ/mol

COc1ccc(C(CC(F)(F)F)OC(C)=O)cc1 + O (water) -> COc1ccc(C(O)CC(F)(F)F)cc1 + CC(=O)O (acetic acid); broken C-O in COc1ccc(C(CC(F)(F)F)OC(C)=O)cc1 321, O-H in O (water) 496; formed C-O in COc1ccc(C(O)CC(F)(F)F)cc1 347, O-H in CC(=O)O (acetic acid) 457; ΔH 817 - 804 = 13 kJ/mol

CSC(CC(C)C)OC(C)=O + Cl (hydrogen chloride) -> CC(=O)OC(Cl)CC(C)C + CS (methanethiol); broken C-S in CSC(CC(C)C)OC(C)=O 301, Cl-H in Cl (hydrogen chloride) 431; formed C-Cl in CC(=O)OC(Cl)CC(C)C 349, S-H in CS (methanethiol) 360; ΔH 732 - 709 = 23 kJ/mol

CCC(C)(C)C#N + ClCl (chlorine) -> Cl (hydrogen chloride) + CC(C)(C#N)CCCl; broken H-C in CCC(C)(C)C#N 424, Cl-Cl in ClCl (chlorine) 242; formed H-Cl in Cl (hydrogen chloride) 431, C-Cl in CC(C)(C#N)CCCl 349; ΔH 666 - 780 = -114 kJ/mol